# Calculated heats of reaction (isolated molecules, 298.15 K, machine-learned potential, ±4 kJ/mol)

reaction: heat of reaction (kJ/mol)
neopentane, CC(C)(C)C + COC(=O)NCC=O ⇌ CC(C)(C)COC(=O)NCC=O + methane, C: -22
C=CC(OC(=O)CC(=C)C)c1ccc(F)c(Cl)c1 + hydrogen chloride, Cl ⇌ C=CC(OC(=O)CC(=C)C)c1ccc(F)cc1 + chlorine, ClCl: 114